## Isomers, calculated (gas phase, 298.15 K)

### C14H9N7O (±0.3 kcal/mol)

{"isomer": "C#Cc1cnc(Nc2cccnn2)cc1/N=C/c1ncon1", "delta_h_relative_to_the_lowest_isomer_listed_kcal_per_mol": 0.0}
{"isomer": "C#Cc1cnc(Nc2cccnn2)cc1/N=C\\c1ncon1", "delta_h_relative_to_the_lowest_isomer_listed_kcal_per_mol": 1.0}

### C5H6N6O (±0.5 kcal/mol)

{"isomer": "c1n[nH]c(COc2nc[nH]n2)n1", "delta_h_relative_to_the_lowest_isomer_listed_kcal_per_mol": 0.0}
{"isomer": "CCn1nnnc1C(=O)NC#N", "delta_h_relative_to_the_lowest_isomer_listed_kcal_per_mol": 15.1}
{"isomer": "N#Cc1cnnnc1N(O)CN", "delta_h_relative_to_the_lowest_isomer_listed_kcal_per_mol": 69.1}
{"isomer": "O/N=C\\NC#CNc1nc[nH]n1", "delta_h_relative_to_the_lowest_isomer_listed_kcal_per_mol": 71.4}

### C8H10ClF4NO3S (±0.3 kcal/mol)

{"isomer": "CS[C@@]1(Cl)[C@H](F)CCC[C@@]1(OC(F)(F)F)[N+](=O)[O-]", "delta_h_relative_to_the_lowest_isomer_listed_kcal_per_mol": 0.0}
{"isomer": "CS[C@@]1(Cl)[C@@H](F)CCC[C@@]1(OC(F)(F)F)[N+](=O)[O-]", "delta_h_relative_to_the_lowest_isomer_listed_kcal_per_mol": 0.8}
{"isomer": "CS[C@@]1(Cl)[C@H](F)CCC[C@]1(OC(F)(F)F)[N+](=O)[O-]", "delta_h_relative_to_the_lowest_isomer_listed_kcal_per_mol": 1.0}
{"isomer": "CS[C@@]1(Cl)[C@@H](F)CCC[C@]1(OC(F)(F)F)[N+](=O)[O-]", "delta_h_relative_to_the_lowest_isomer_listed_kcal_per_mol": 1.1}

### C6H5F2N (±0.4 kcal/mol)

{"isomer": "N#CCC=C=CC(F)F", "delta_h_relative_to_the_lowest_isomer_listed_kcal_per_mol": 0.0}
{"isomer": "C#C/N=C/C=C/C(F)F", "delta_h_relative_to_the_lowest_isomer_listed_kcal_per_mol": 22.5}

### C18H29FN2O (±0.3 kcal/mol)

{"isomer": "CC(C)c1ccccc1CCC[C@@H](CO)[C@H]1CN[C@@H](F)NC1", "delta_h_relative_to_the_lowest_isomer_listed_kcal_per_mol": 0.0}
{"isomer": "CC(C)c1ccccc1CCC[C@@H](CO)[C@H]1CN[C@H](F)NC1", "delta_h_relative_to_the_lowest_isomer_listed_kcal_per_mol": 3.6}

### C14H18O2 (±0.3 kcal/mol)

{"isomer": "COC(=O)[C@H]1CC[C@H](c2ccccc2)CC1", "delta_h_relative_to_the_lowest_isomer_listed_kcal_per_mol": 0.0}
{"isomer": "COC(=O)[C@H]1CC[C@@H](c2ccccc2)CC1", "delta_h_relative_to_the_lowest_isomer_listed_kcal_per_mol": 0.3}

### C7H12Si (±0.18 kcal/mol)

{"isomer": "C#CC[C@@H]1CC[C@H]1[SiH3]", "delta_h_relative_to_the_lowest_isomer_listed_kcal_per_mol": 0.0}
{"isomer": "C#CC[C@@H]1CC[C@@H]1[SiH3]", "delta_h_relative_to_the_lowest_isomer_listed_kcal_per_mol": 0.9}

### C6H11BrO (±0.4 kcal/mol)

{"isomer": "C=C(C)C[C@@H](Br)OC", "delta_h_relative_to_the_lowest_isomer_listed_kcal_per_mol": 0.0}
{"isomer": "C=CCC[C@@H](Br)OC", "delta_h_relative_to_the_lowest_isomer_listed_kcal_per_mol": 2.3}
{"isomer": "C=C[C@@H](Br)CCOC", "delta_h_relative_to_the_lowest_isomer_listed_kcal_per_mol": 5.8}